## Computed geometry (isolated molecules, Å, at the energy minimum)

### N#Cc1cncc(F)c1, C6H3FN2

Rotational constants (GHz): 3.531, 1.198, 0.895

12
C6H3FN2
F 0.517 2.752 -0.138
C 0.897 0.911 1.268
C -1.098 -1.596 -1.367
N -1.648 -2.326 -2.077
H -0.714 1.070 -1.710
C 0.370 1.447 0.103
C -0.417 -0.696 -0.484
H 1.420 1.547 1.969
C 0.138 -1.168 0.707
C -0.301 0.656 -0.803
H 0.054 -2.214 0.965
N 0.782 -0.383 1.567

### O=C(/C=C(/O)C(=O)O)Cc1ccc(F)cc1, C11H9FO4

Rotational constants (GHz): 1.015, 0.242, 0.230

25
C11H9FO4
H 1.028 1.578 -1.567
O -3.812 -0.167 -1.026
H -3.118 0.523 -0.795
O -3.909 -2.181 -1.946
O -1.438 -2.457 -2.337
C 0.642 1.047 1.777
C -1.766 -1.299 -1.776
C 0.426 1.624 -0.660
H 0.221 -0.748 -1.727
H 0.895 0.485 3.848
C 2.464 -0.251 2.596
O -1.933 1.441 -0.525
C -0.780 -0.417 -1.482
C 3.012 -0.346 1.332
H 3.933 -0.891 1.185
F 3.094 -0.843 3.622
H 0.196 2.664 -0.437
C 2.351 0.272 0.275
C 1.288 0.436 2.843
H -0.281 1.584 1.948
C -3.274 -1.218 -1.573
C 1.167 0.974 0.485
H -2.289 -2.924 -2.456
C -0.884 0.903 -0.884
H 2.769 0.210 -0.721

### C=C[C@@H](F)SC#N, C4H4FNS

Rotational constants (GHz): 5.673, 1.270, 1.121

11
C4H4FNS
C -0.512 -1.745 -1.141
H -0.919 1.035 0.516
C -0.203 0.240 0.315
H -0.408 -2.404 -0.293
S 1.454 1.001 0.242
N 1.219 2.820 2.428
H -0.544 0.244 -1.845
F -0.259 -0.655 1.347
C -0.439 -0.424 -1.001
H -0.687 -2.184 -2.111
C 1.299 2.072 1.543

### CO[C@@](O)(CC1CC1)C(C)=O, C8H14O3

Rotational constants (GHz): 1.731, 0.806, 0.717

25
C8H14O3
O -1.592 -1.046 -1.282
H 0.983 0.453 1.255
H 3.890 -1.153 -0.537
H -0.886 0.550 -2.167
H 1.831 -2.587 -0.806
C 1.011 0.669 0.186
H 1.257 -2.039 0.830
C 1.807 -0.375 -0.545
C 1.813 -1.802 -0.066
H 1.463 1.655 0.065
H -1.819 -2.112 1.011
C -1.197 -0.527 -0.260
O -0.381 1.211 -1.670
H -2.345 -0.492 1.514
H -2.284 2.617 -0.931
C 3.039 -0.944 0.093
H -3.019 1.285 -0.016
C -1.520 -1.073 1.099
O -1.045 1.746 0.487
H 1.847 -0.239 -1.617
C -0.410 0.799 -0.342
H -2.708 2.839 0.782
C -2.334 2.137 0.044
H 3.282 -0.605 1.089
H -0.683 -0.968 1.785

### CS(=O)(=O)C[C@@H]1CCOc2cnncc21, C9H12N2O3S

Rotational constants (GHz): 1.147, 0.327, 0.280

27
C9H12N2O3S
H 2.113 0.166 1.084
H -1.002 -1.512 -0.283
H 2.314 1.207 -0.326
O 1.218 -1.654 2.397
C 0.601 -0.074 -0.468
H -1.310 4.058 -1.499
C 1.581 0.769 0.352
H -1.081 -3.835 0.895
N -1.818 2.568 -2.807
H -1.323 -2.861 2.388
C 0.848 1.883 1.068
H 0.093 1.486 1.749
O 1.467 -2.898 0.262
H -0.869 -0.438 1.122
C -0.303 -0.988 0.370
N -1.702 1.281 -3.164
C -0.950 0.486 -2.419
S 0.632 -2.242 1.226
O 0.199 2.777 0.151
H 1.528 2.508 1.638
H -0.075 -4.133 2.339
C -1.186 3.009 -1.734
H 1.159 -0.713 -1.153
C -0.606 -3.381 1.760
C -0.261 0.869 -1.264
H -0.879 -0.537 -2.772
C -0.392 2.198 -0.910

### COC/C=C/[C@@H]1C[C@@H]1c1ccc(C)cc1, C14H18O

Rotational constants (GHz): 0.717, 0.411, 0.290

33
C14H18O
C 1.090 -1.963 0.941
H -3.355 -2.532 1.366
H 0.003 -3.811 0.954
C -0.469 2.118 -2.820
C 1.205 1.134 -1.257
H -2.484 1.013 -1.569
C 2.303 1.185 -0.280
H 1.046 3.195 -1.628
H 4.277 0.196 0.042
H 0.798 0.152 -1.481
H -1.551 1.967 -0.402
O -1.643 2.748 -2.329
C -2.223 2.032 -1.261
H -0.678 1.068 -3.055
C -1.245 -2.179 1.560
H -2.369 -3.993 1.305
C 0.673 2.202 -1.856
H 2.735 2.164 -0.122
C 1.057 -0.590 1.162
H -2.652 -3.179 2.841
H -0.233 2.639 -3.747
C -1.274 -0.801 1.787
C -0.046 -2.746 1.137
H -3.126 2.564 -0.976
H -0.192 1.048 1.758
H -2.198 -0.335 2.109
H 3.032 -0.838 -0.796
H 2.009 -2.427 0.609
C 3.232 0.002 -0.146
H 2.650 0.729 1.842
C 2.246 0.280 0.943
C -0.145 -0.021 1.593
C -2.472 -3.018 1.777